Conformers of C=CC[C@H]1CCC=C1CF (computed, gas phase, atoms numbered as in the SMILES, hydrogens last, machine-learned potential, ±0.4 kJ/mol)

conformer: shape | ΔE (kJ/mol)
- 1: C1-C2-C3-C4 -118°; C2-C3-C4-C5 63°; C7-C8-C9-F10 -123° | 0.0
- 2: C1-C2-C3-C4 116°; C2-C3-C4-C5 61°; C7-C8-C9-F10 -123° | 1.4
- 3: C1-C2-C3-C4 -125°; C2-C3-C4-C5 -65°; C7-C8-C9-F10 -122° | 2.8
- 4: C1-C2-C3-C4 124°; C2-C3-C4-C5 177°; C7-C8-C9-F10 -3° | 4.7
- 5: C1-C2-C3-C4 -120°; C2-C3-C4-C5 -60°; C7-C8-C9-F10 -5° | 5.0